**Calculated conformers (gas phase, atoms numbered as in the SMILES, hydrogens last, from a machine-learned potential, ±0.1 kcal/mol)**

C#CN1CC[C@H](CC)CC1=O

| conformer | shape | energy above the lowest (kcal/mol) |
| --- | --- | --- |
| 1 | C5-C6-C7-C8 66° | 0.00 |
| 2 | C5-C6-C7-C8 58° | 0.55 |
| 3 | C5-C6-C7-C8 -58° | 0.86 |
| 4 | C5-C6-C7-C8 61° | 2.44 |
| 5 | C5-C6-C7-C8 173° | 2.61 |

C#CN1CC[C@H](CN)CC1=O

| conformer | shape | energy above the lowest (kcal/mol) |
| --- | --- | --- |
| 1 | C5-C6-C7-N8 64°; C6-C7-N8-H20 72° | 0.00 |
| 2 | C5-C6-C7-N8 55°; C6-C7-N8-H20 67° | 0.42 |
| 3 | C5-C6-C7-N8 178°; C6-C7-N8-H20 -170° | 0.64 |
| 4 | C5-C6-C7-N8 178°; C6-C7-N8-H20 -57° | 0.79 |
| 5 | C5-C6-C7-N8 -60°; C6-C7-N8-H20 58° | 1.31 |

C#CN1CC[C@H](F)CC1=O

| conformer | shape | energy above the lowest (kcal/mol) |
| --- | --- | --- |
| 1 | differs in other angles | 0.00 |
| 2 | differs in other angles | 2.25 |

18
C#CN1CC[C@H](F)CC1=O conformer 1, 0.00 kcal/mol
C -1.2716 -2.7788 1.8029
C -0.8477 -1.7836 1.2760
N -0.3992 -0.6978 0.6025
C -0.3541 -0.8165 -0.8623
C -0.2450 0.5412 -1.5233
C 0.9064 1.3119 -0.9244
F 2.0729 0.5683 -1.1112
C 0.6981 1.5205 0.5557
C 0.2017 0.3190 1.3319
O 0.2713 0.2780 2.5378
H -1.6387 -3.6444 2.2930
H -1.2655 -1.3224 -1.1714
H 0.4944 -1.4403 -1.1438
H -1.1626 1.1131 -1.3765
H -0.0954 0.4062 -2.5933
H 1.0613 2.2647 -1.4292
H 1.6174 1.8526 1.0322
H -0.0435 2.3083 0.7033

18
C#CN1CC[C@H](F)CC1=O conformer 2, 2.25 kcal/mol
C -0.8383 -2.9479 -1.7929
C -0.4310 -1.9932 -1.1834
N 0.0088 -0.8914 -0.5397
C -0.3005 0.4400 -1.0740
C -0.8672 1.2883 0.0495
C 0.1317 1.4292 1.1885
F 0.8118 2.6402 1.0470
C 1.1818 0.3228 1.1874
C 0.6951 -1.0078 0.6599
O 0.9118 -2.0693 1.1934
H -1.1850 -3.8019 -2.3171
H 0.5991 0.8918 -1.4968
H -1.0211 0.3070 -1.8750
H -1.7738 0.8078 0.4181
H -1.1320 2.2837 -0.3036
H -0.3816 1.4825 2.1466
H 1.9811 0.6568 0.5209
H 1.6093 0.1615 2.1713

C#CN1CC[C@H](SC)CC1=O

| conformer | shape | energy above the lowest (kcal/mol) |
| --- | --- | --- |
| 1 | C5-C6-S7-C8 174° | 0.00 |
| 2 | C5-C6-S7-C8 62° | 0.33 |
| 3 | C5-C6-S7-C8 -61° | 0.62 |
| 4 | C5-C6-S7-C8 -91° | 1.08 |
| 5 | C5-C6-S7-C8 -72° | 2.23 |

C#CN1CC[C@H]([N+](=O)[O-])CC1=O

| conformer | shape | energy above the lowest (kcal/mol) |
| --- | --- | --- |
| 1 | C5-C6-N7-O8 -100° | 0.00 |
| 2 | C5-C6-N7-O8 122° | 0.50 |
| 3 | C5-C6-N7-O8 126° | 1.81 |
| 4 | C5-C6-N7-O8 127° | 3.36 |

C=C[C@H]1CCN(C(N)=O)C(=O)C1

| conformer | shape | energy above the lowest (kcal/mol) |
| --- | --- | --- |
| 1 | C1-C2-C3-C4 121°; C5-N6-C7-N8 177°; N6-C7-N8-H21 175°; hydrogen bond N8-H···O11 1.81 Å | 0.00 |
| 2 | C1-C2-C3-C4 -118°; C5-N6-C7-N8 -179°; N6-C7-N8-H21 -8°; hydrogen bond N8-H···O11 1.81 Å | 0.09 |
| 3 | C1-C2-C3-C4 0°; C5-N6-C7-N8 179°; N6-C7-N8-H21 177°; hydrogen bond N8-H···O11 1.81 Å | 0.40 |
| 4 | C1-C2-C3-C4 120°; C5-N6-C7-N8 179°; N6-C7-N8-H21 179°; hydrogen bond N8-H···O11 1.84 Å | 1.06 |
| 5 | C1-C2-C3-C4 116°; C5-N6-C7-N8 179°; N6-C7-N8-H21 180°; hydrogen bond N8-H···O11 1.84 Å | 1.27 |